Dissociation curves (calculated, gas phase, molecules kept rigid in the shapes that they have in contact, zero with the same shapes far apart, machine-learned potential, ±0.4 kJ/mol):

**pyridinium, c1cc[nH+]cc1 and fluorobenzene, Fc1ccccc1, N···C**

| distance (Å) | energy (kJ/mol) |
| --- | --- |
| 2.92 | -37.3 |
| 3.12 | -51.0 |
| 3.32 | -54.3 |
| 3.52 | -52.3 |
| 3.72 | -47.8 |
| 4.02 | -39.8 |
| 4.32 | -32.2 |
| 4.82 | -22.4 |
| 5.32 | -15.7 |
| 6.32 | -8.0 |
| 7.32 | -4.1 |
| 9.32 | -1.3 |

**C=C(C)C#CC and formamide, NC=O, C···H**

| distance (Å) | energy (kJ/mol) |
| --- | --- |
| 1.98 | -9.7 |
| 2.18 | -20.1 |
| 2.38 | -22.5 |
| 2.58 | -21.2 |
| 2.78 | -18.4 |
| 3.08 | -13.9 |
| 3.38 | -10.1 |
| 3.88 | -5.8 |
| 4.38 | -3.4 |
| 5.38 | -1.2 |
| 6.38 | -0.5 |
| 8.38 | -0.1 |

**C[C@@H]([SiH3])Br and pyrrole, c1cc[nH]c1, Br···N**

| distance (Å) | energy (kJ/mol) |
| --- | --- |
| 3.17 | -13.8 |
| 3.37 | -24.0 |
| 3.57 | -26.4 |
| 3.77 | -25.1 |
| 3.97 | -22.2 |
| 4.27 | -17.4 |
| 4.57 | -13.2 |
| 5.07 | -8.2 |
| 5.57 | -5.2 |
| 6.57 | -2.4 |
| 7.57 | -1.2 |
| 9.57 | -0.4 |

**ethylene oxide, C1CO1 and hydroxylamine, NO, O···H**

| distance (Å) | energy (kJ/mol) |
| --- | --- |
| 1.46 | -5.0 |
| 1.66 | -27.0 |
| 1.86 | -31.6 |
| 2.06 | -29.2 |
| 2.26 | -24.7 |
| 2.56 | -17.9 |
| 2.86 | -12.6 |
| 3.36 | -7.0 |
| 3.86 | -4.1 |
| 4.86 | -1.5 |
| 5.86 | -0.7 |
| 7.86 | -0.2 |